**Computed electron affinities of radicals (gas phase, 298.15 K, ±3 kJ/mol)**

radical: anion; electron affinity (kJ/mol)
[CH2]C(=O)Nc1cccc(C=CCC=O)c1: [CH2-]C(=O)Nc1cccc(C=CCC=O)c1; 208.1
CC(=O)Nc1cccc(C=C[CH]C=O)c1: CC(=O)Nc1cccc(C=C[CH-]C=O)c1; 219.8
CC(=O)[N]c1cccc(C=CCC=O)c1: CC(=O)[N-]c1cccc(C=CCC=O)c1; 277.2